## C58 fullerenes with a closed shell (±4 kcal/mol), calculated

{"cage": "C58 no. 1020", "pairs of pentagons that share an edge": "6", "roundness (shortest over longest axis)": "0.78", "energy above the lowest C58 cage with a closed shell (kcal/mol)": "44.3"}
{"cage": "C58 no. 921", "pairs of pentagons that share an edge": "6", "roundness (shortest over longest axis)": "0.81", "energy above the lowest C58 cage with a closed shell (kcal/mol)": "44.3"}
{"cage": "C58 no. 1139", "pairs of pentagons that share an edge": "6", "roundness (shortest over longest axis)": "0.82", "energy above the lowest C58 cage with a closed shell (kcal/mol)": "44.8"}
{"cage": "C58 no. 930", "pairs of pentagons that share an edge": "8", "roundness (shortest over longest axis)": "0.78", "energy above the lowest C58 cage with a closed shell (kcal/mol)": "85.3"}
{"cage": "C58 no. 384", "pairs of pentagons that share an edge": "8", "roundness (shortest over longest axis)": "0.70", "energy above the lowest C58 cage with a closed shell (kcal/mol)": "90.1"}
{"cage": "C58 no. 268", "pairs of pentagons that share an edge": "8", "roundness (shortest over longest axis)": "0.65", "energy above the lowest C58 cage with a closed shell (kcal/mol)": "99.1"}
{"cage": "C58 no. 433", "pairs of pentagons that share an edge": "9", "roundness (shortest over longest axis)": "0.72", "energy above the lowest C58 cage with a closed shell (kcal/mol)": "105.5"}
{"cage": "C58 no. 329", "pairs of pentagons that share an edge": "10", "roundness (shortest over longest axis)": "0.63", "energy above the lowest C58 cage with a closed shell (kcal/mol)": "141.8"}